Tautomeric equilibria, calculated (isolated molecules, 298.15 K, ±2 kJ/mol)

| tautomer A | tautomer B | ΔH (A to B) (kJ/mol) | ΔG (A to B) (kJ/mol) | B at equilibrium (%) |
| --- | --- | --- | --- | --- |
| CC(=O)Oc1cocc1C(C)=O | C=C(O)Oc1cocc1C(C)=O | 102 | 106 | <1 |
| CC(=O)Oc1cocc1C(C)=O | C=C(O)Oc1cocc1C(=C)O | 162 | 164 | <1 |
| CC(=O)Oc1cocc1C(C)=O | C=C(O)c1cocc1OC(C)=O | 47 | 48 | <1 |
| CC(=O)Oc1cocc1C(C)C | C=C(O)Oc1cocc1C(C)C | 117 | 118 | <1 |
| CC(=O)Oc1cocc1C(N)=O | CC(=O)Oc1cocc1C(=N)O | 48 | 50 | <1 |
| CC(=O)Oc1cocc1C(N)=O | C=C(O)Oc1cocc1C(=N)O | 160 | 168 | <1 |
| CC(=O)Oc1cocc1C(N)=O | C=C(O)Oc1cocc1C(N)=O | 104 | 111 | <1 |
| CC(=O)Oc1cocc1C=O | C=C(O)Oc1cocc1C=O | 103 | 110 | <1 |
| CC(=O)Oc1cocc1CN | C=C(O)Oc1cocc1CN | 98 | 106 | <1 |
| CC(=O)Oc1cocc1Cl | C=C(O)Oc1cocc1Cl | 109 | 111 | <1 |